Proton affinities, calculated (isolated molecules, 298.15 K, machine-learned potential, ±1.7 kJ/mol)

CNCF

{"ion_formed": "C[NH2+]CF", "atom": "N", "proton_affinity_kj_per_mol": 866}

c1cnncn1

{"ion_formed": "c1cn[nH+]cn1", "atom": "N", "proton_affinity_kj_per_mol": 866}
{"ion_formed": "c1c[nH+]ncn1", "atom": "N", "proton_affinity_kj_per_mol": 855}
{"ion_formed": "c1c[nH+]cnn1", "atom": "N", "proton_affinity_kj_per_mol": 823}